Isomers of C17H16O (computed, isolated molecules, 298.15 K, from a machine-learned potential, ±0.012 eV)

| isomer | enthalpy above the lowest of these (eV) |
| --- | --- |
| C(=C/c1cccc(C2CC2)c1)/Oc1ccccc1 | 0.000 |
| C(=C\c1cccc(C2CC2)c1)/Oc1ccccc1 | 0.034 |